Conformers (computed, isolated molecules, atoms numbered as in the SMILES, hydrogens last, from a machine-learned potential, ±0.1 kcal/mol)

CC(C)[C@@H](C=O)CC1CCC1:

conformer,shape,energy above the lowest (kcal/mol)
1,C1-C2-C4-C5 59°; C2-C4-C5-O6 -122°; C2-C4-C7-C8 178°; C4-C7-C8-C9 -169°,0.00
2,C1-C2-C4-C5 67°; C2-C4-C5-O6 10°; C2-C4-C7-C8 -58°; C4-C7-C8-C9 -74°,0.29
3,C1-C2-C4-C5 -65°; C2-C4-C5-O6 111°; C2-C4-C7-C8 163°; C4-C7-C8-C9 -67°,0.62
4,C1-C2-C4-C5 -67°; C2-C4-C5-O6 119°; C2-C4-C7-C8 58°; C4-C7-C8-C9 61°,1.06
5,C1-C2-C4-C5 54°; C2-C4-C5-O6 91°; C2-C4-C7-C8 176°; C4-C7-C8-C9 -63°,1.13

CO[C@@](O)(CC1CCC1)[S@@](C)=O:

conformer,shape,energy above the lowest (kcal/mol)
1,C1-O2-C3-O4 36°; O2-C3-O4-H16 -90°; O2-C3-C5-C6 -65°; C3-C5-C6-C7 74°; O2-C3-S10-C11 -26°; hydrogen bond O4-H···O12 1.93 Å,0.00
2,C1-O2-C3-O4 36°; O2-C3-O4-H16 -90°; O2-C3-C5-C6 -63°; C3-C5-C6-C7 -177°; O2-C3-S10-C11 -26°; hydrogen bond O4-H···O12 1.93 Å,0.03
3,C1-O2-C3-O4 -64°; O2-C3-O4-H16 -146°; O2-C3-C5-C6 48°; C3-C5-C6-C7 79°; O2-C3-S10-C11 47°; hydrogen bond O4-H···O12 1.94 Å,0.11
4,C1-O2-C3-O4 -62°; O2-C3-O4-H16 -132°; O2-C3-C5-C6 171°; C3-C5-C6-C7 -82°; O2-C3-S10-C11 36°; hydrogen bond O4-H···O12 1.83 Å,0.69
5,C1-O2-C3-O4 -49°; O2-C3-O4-H16 -84°; O2-C3-C5-C6 56°; C3-C5-C6-C7 -177°; O2-C3-S10-C11 -19°; hydrogen bond O4-H···O12 1.87 Å,0.71

CO[C@@](O)(CC1CCC1)[S@](C)=O:

conformer,shape,energy above the lowest (kcal/mol)
1,C1-O2-C3-O4 47°; O2-C3-O4-H16 -92°; O2-C3-C5-C6 -59°; C3-C5-C6-C7 -70°; O2-C3-S10-C11 -158°; hydrogen bond O4-H···O12 1.82 Å,0.00
2,C1-O2-C3-O4 -58°; O2-C3-O4-H16 -72°; O2-C3-C5-C6 47°; C3-C5-C6-C7 -175°; O2-C3-S10-C11 -172°; hydrogen bond O4-H···O12 1.93 Å,0.91
3,C1-O2-C3-O4 48°; O2-C3-O4-H16 -92°; O2-C3-C5-C6 -55°; C3-C5-C6-C7 -175°; O2-C3-S10-C11 -158°; hydrogen bond O4-H···O12 1.82 Å,1.22
4,C1-O2-C3-O4 39°; O2-C3-O4-H16 -154°; O2-C3-C5-C6 -70°; C3-C5-C6-C7 178°; O2-C3-S10-C11 -85°; hydrogen bond O4-H···O12 2.04 Å,2.22
5,C1-O2-C3-O4 50°; O2-C3-O4-H16 -90°; O2-C3-C5-C6 -146°; C3-C5-C6-C7 74°; O2-C3-S10-C11 -160°; hydrogen bond O4-H···O12 1.85 Å,2.43

O=C(/C=C/[C@@H](O)OC(F)(F)F)c1ccco1:

conformer,shape,energy above the lowest (kcal/mol)
1,O1-C2-C3-C4 0°; C3-C4-C5-O6 -125°; C4-C5-O6-H20 50°; C4-C5-O7-C8 147°; C5-O7-C8-F9 57°,0.00
2,O1-C2-C3-C4 -2°; C3-C4-C5-O6 14°; C4-C5-O6-H20 55°; C4-C5-O7-C8 148°; C5-O7-C8-F9 -64°,0.28
3,O1-C2-C3-C4 -1°; C3-C4-C5-O6 123°; C4-C5-O6-H20 -174°; C4-C5-O7-C8 151°; C5-O7-C8-F9 51°,0.61
4,O1-C2-C3-C4 -6°; C3-C4-C5-O6 6°; C4-C5-O6-H20 -172°; C4-C5-O7-C8 151°; C5-O7-C8-F9 172°,0.76
5,O1-C2-C3-C4 2°; C3-C4-C5-O6 -125°; C4-C5-O6-H20 48°; C4-C5-O7-C8 147°; C5-O7-C8-F9 177°,0.98